**Reaction energies, calculated (isolated molecules, 298.15 K, from a machine-learned potential, ±3 kJ/mol)**

reaction                                                                         ΔH (kJ/mol)
CC(O)C(=O)OCC1CC1 ⇌ CC(=O)C(=O)OCC1CC1 + [H][H]                                  89.9
CC(O)C(=O)OCC1CC1 + [H][H] ⇌ CCCCOC(=O)C(C)O                                     -151.0
CC(O)C(=O)OCC1CC1 + C ⇌ CC(=O)OCC1CC1 + CCO                                      25.9
CC(O)C(=O)OCC1CC1 + [H][H] ⇌ CC(C)COC(=O)C(C)O                                   -159.1
CC(O)C(=O)OCC1CC1 ⇌ C=CC(=O)OCC1CC1 + O                                          51.0
CC(O)C(=O)OCC1CC1 + ClCl ⇌ CC(O)(Cl)C(=O)OCC1CC1 + Cl                            -134.3
CC(O)C(=O)OCC1CC1 + O ⇌ CC(O)C(=O)O + OCC1CC1                                    20.1
CC(O)C(=O)OCC1CC1 + ClCl ⇌ CC(O)C(=O)OCC1(Cl)CC1 + Cl                            -121.8
CC(O)C(=O)OCCO + O ⇌ CC(O)C(=O)O + OCCO                                          15.7
CC(O)C(=O)OCCO ⇌ C=COC(=O)C(C)O + O                                              38.2
CC(O)C(=O)OCCO + C ⇌ CCO + COC(=O)C(C)O                                          22.0
CC(O)C(=O)OCCO + ClCl ⇌ O=C(OCCO)C(O)CCl + Cl                                    -116.6
CC(O)C(=O)OCCO ⇌ CC(O)C(=O)OCC=O + [H][H]                                        83.2
CC(O)C(=O)OCCO + C ⇌ CCOC(=O)C(C)O + CO                                          21.8
CC(O)C(=O)OCCO ⇌ CC(=O)C(=O)OCCO + [H][H]                                        86.4
CC(O)C(=O)OCCO ⇌ C=CC(=O)OCCO + O                                                48.0
CC(O)C(=O)OCCc1ccccc1 + ClCl ⇌ CC(O)C(=O)OC(Cl)Cc1ccccc1 + Cl                    -126.5
CC(O)C(=O)OCCc1ccccc1 + ClCl ⇌ CC(O)C(=O)OCCc1ccc(Cl)cc1 + Cl                    -121.8
CC(O)C(=O)OCCc1ccccc1 + O ⇌ CC(O)C(=O)O + OCCc1ccccc1                            18.2
CC(O)C(=O)OCCc1ccccc1 + O[N+](=O)[O-] ⇌ CC(O)C(=O)OCCc1cccc([N+](=O)[O-])c1 + O  -128.3
CC(O)C(=O)OCCc1ccccc1 + O[N+](=O)[O-] ⇌ CC(O)C(=O)OCCc1ccc([N+](=O)[O-])cc1 + O  -127.4
CC(O)C(=O)OCCc1ccccc1 ⇌ C=CC(=O)OCCc1ccccc1 + O                                  50.8
CC(O)C(=O)OCCc1ccccc1 + ClCl ⇌ CC(O)C(=O)OCCc1cccc(Cl)c1 + Cl                    -122.2
CC(O)C(=O)OCCc1ccccc1 ⇌ CC(=O)C(=O)OCCc1ccccc1 + [H][H]                          89.5
CC(O)C(=O)OCO + ClCl ⇌ CC(O)C(=O)OC(O)Cl + Cl                                    -123.1
CC(O)C(=O)OCO ⇌ C=CC(=O)OCO + O                                                  48.4
CC(O)C(=O)OCO + O ⇌ CC(O)C(=O)O + OCO                                            14.4
CC(O)C(=O)OCO + C ⇌ CC(=O)OCO + CCO                                              22.7
CC(O)C(=O)OCO ⇌ CC(O)C(=O)OC=O + [H][H]                                          65.2
CC(O)C(=O)OCO + ClCl ⇌ CC(O)(Cl)C(=O)OCO + Cl                                    -133.4
CC(O)C(=O)OCO ⇌ CC(=O)C(=O)OCO + [H][H]                                          91.0
CC(O)C(=O)OCS + O ⇌ CC(O)C(=O)O + OCS                                            13.7
CC(O)C(=O)OCS + ClCl ⇌ CC(O)(Cl)C(=O)OCS + Cl                                    -133.2
CC(O)C(=O)OCS ⇌ C=CC(=O)OCS + O                                                  48.8
CC(O)C(=O)OCS ⇌ CC(=O)C(=O)OCS + [H][H]                                          90.4
CC(O)C(=O)OCS + ClCl ⇌ CC(O)C(=O)OC(S)Cl + Cl                                    -103.9
CC(O)C(=O)OCS + C ⇌ CC + O=C(CO)OCS                                              26.9
CC(O)C(=O)OCS(C)(=O)=O + O ⇌ CC(O)C(=O)O + CS(=O)(=O)CO                          -3.4
CC(O)C(=O)OCS(C)(=O)=O + ClCl ⇌ CC(O)(Cl)C(=O)OCS(C)(=O)=O + Cl                  -133.4
CC(O)C(=O)OCS(C)(=O)=O + C ⇌ CC + CS(=O)(=O)COC(=O)CO                            28.6
CC(O)C(=O)OCS(C)(=O)=O ⇌ CC(=O)C(=O)OCS(C)(=O)=O + [H][H]                        88.3
CC(O)C(=O)OCS(C)(=O)=O + ClCl ⇌ CC(O)C(=O)OC(Cl)S(C)(=O)=O + Cl                  -106.8
CC(O)C(=O)OCS(C)(=O)=O + C ⇌ CC(C)O + CS(=O)(=O)COC=O                            39.1
CC(O)C(=O)OCS(C)(=O)=O ⇌ C=CC(=O)OCS(C)(=O)=O + O                                46.9
CC(O)C(=O)OC[N+](=O)[O-] + C ⇌ CC + O=C(CO)OC[N+](=O)[O-]                        27.8
CC(O)C(=O)OC[N+](=O)[O-] + ClCl ⇌ CC(O)(Cl)C(=O)OC[N+](=O)[O-] + Cl              -130.5
CC(O)C(=O)OC[N+](=O)[O-] ⇌ CC(=O)C(=O)OC[N+](=O)[O-] + [H][H]                    91.7
CC(O)C(=O)OC[N+](=O)[O-] + O ⇌ CC(O)C(=O)O + O=[N+]([O-])CO                      -1.7
CC(O)C(=O)OC[N+](=O)[O-] + C ⇌ CC(=O)OC[N+](=O)[O-] + CCO                        20.0
CC(O)C(=O)OC[N+](=O)[O-] + 3 [H][H] ⇌ CC(O)C(=O)OCN + 2 O                        -472.4
CC(O)C(=O)OC[N+](=O)[O-] ⇌ C=CC(=O)OC[N+](=O)[O-] + O                            47.5
CC(O)C(=O)OC[N+](=O)[O-] + ClCl ⇌ O=C(OC[N+](=O)[O-])C(O)CCl + Cl                -109.1
CCC(O)C(=O)OCBr + O ⇌ CCC(O)C(=O)O + OCBr                                        2.1
CCC(O)C(=O)OCBr + C ⇌ CC + CC(O)C(=O)OCBr                                        12.1
CCC(O)C(=O)OCBr ⇌ CCC(=O)C(=O)OCBr + [H][H]                                      90.3
CCC(O)C(=O)OCBr + N ⇌ CCC(O)C(=O)OCN + Br                                        -19.3
CCC(O)C(=O)OCBr + C ⇌ CCC + O=C(CO)OCBr                                          28.3
CCC(O)C(=O)OCBr ⇌ CC=CC(=O)OCBr + O                                              32.3
CCC(O)C(=O)OCBr + ClCl ⇌ CC(Cl)C(O)C(=O)OCBr + Cl                                -120.5
CCC(O)C(=O)OCBr + Cl ⇌ CCC(O)C(=O)OCCl + Br                                      4.5
CCC(O)C(=O)OCC#N ⇌ CC=CC(=O)OCC#N + O                                            30.4
CCC(O)C(=O)OCC#N + C ⇌ CCC + N#CCOC(=O)CO                                        28.5
CCC(O)C(=O)OCC#N + C ⇌ CC(=O)OCC#N + CCCO                                        22.3
CCC(O)C(=O)OCC#N ⇌ CCC(=O)C(=O)OCC#N + [H][H]                                    89.6
CCC(O)C(=O)OCC#N + ClCl ⇌ CCC(O)C(=O)OC(Cl)C#N + Cl                              -101.4
CCC(O)C(=O)OCC#N + O ⇌ CCC(O)C(=O)OCC(N)=O                                       -95.1
CCC(O)C(=O)OCC#N + O ⇌ CCC(O)C(=O)O + N#CCO                                      7.3
CCC(O)C(=O)OCC#N + ClCl ⇌ CC(Cl)C(O)C(=O)OCC#N + Cl                              -126.9
CCC(O)C(=O)OCC(=O)OC + O ⇌ CCC(O)C(=O)O + COC(=O)CO                              7.9
CCC(O)C(=O)OCC(=O)OC + O ⇌ CCC(O)C(=O)OCC(=O)O + CO                              23.5
CCC(O)C(=O)OCC(=O)OC ⇌ CC=CC(=O)OCC(=O)OC + O                                    41.7
CCC(O)C(=O)OCC(=O)OC ⇌ CCC(=O)C(=O)OCC(=O)OC + [H][H]                            91.6
CCC(O)C(=O)OCC(=O)OC + ClCl ⇌ CCC(O)(Cl)C(=O)OCC(=O)OC + Cl                      -134.9
CCC(O)C(=O)OCC(=O)OC + ClCl ⇌ CCC(O)C(=O)OCC(=O)OCCl + Cl                        -106.4
CCC(O)C(=O)OCC(=O)OC + C ⇌ CCC + COC(=O)COC(=O)CO                                29.6
CCC(O)C(=O)OCC(=O)OC + C ⇌ CCCO + COC(=O)COC(C)=O                                26.9
CCC(O)C(=O)OCC(C)(C)C ⇌ CC=CC(=O)OCC(C)(C)C + O                                  37.7
CCC(O)C(=O)OCC(C)(C)C + ClCl ⇌ CC(C)(C)COC(=O)C(O)CCCl + Cl                      -119.9
CCC(O)C(=O)OCC(C)(C)C ⇌ CCC(=O)C(=O)OCC(C)(C)C + [H][H]                          89.1
CCC(O)C(=O)OCC(C)(C)C + C ⇌ CC(C)C + CCOC(=O)C(O)CC                              23.1
CCC(O)C(=O)OCC(C)(C)C + O ⇌ CC(C)(C)CO + CCC(O)C(=O)O                            24.0
CCC(O)C(=O)OCC(C)(C)C + C ⇌ CC(C)(C)COC=O + CCC(C)O                              41.5
CCC(O)C(=O)OCC(C)(C)C + ClCl ⇌ CCC(O)(Cl)C(=O)OCC(C)(C)C + Cl                    -134.0
CCC(O)C(=O)OCC(C)C + O ⇌ CC(C)CO + CCC(O)C(=O)O                                  22.9
CCC(O)C(=O)OCC(C)C + C ⇌ CC(C)COC(=O)CO + CCC                                    28.5
CCC(O)C(=O)OCC(C)C ⇌ CC=CC(=O)OCC(C)C + O                                        36.9
CCC(O)C(=O)OCC(C)C + ClCl ⇌ CCC(O)C(=O)OC(Cl)C(C)C + Cl                          -125.3
CCC(O)C(=O)OCC(C)C + ClCl ⇌ CCC(O)(Cl)C(=O)OCC(C)C + Cl                          -137.6
CCC(O)C(=O)OCC(C)C ⇌ CCC(=O)C(=O)OCC(C)C + [H][H]                                88.8